Geometry of NC(=O)CSSCc1ccc(Cl)cc1, C9H10ClNOS2, computed (gas phase, Å, at the energy minimum):

24
C9H10ClNOS2
N 0.446 0.592 3.633
C 0.126 -0.198 2.576
O 0.572 -1.316 2.419
C -0.909 0.368 1.618
S -0.673 2.112 1.170
S 1.256 2.172 0.533
C 1.123 1.748 -1.241
C 0.474 0.421 -1.472
C -0.821 0.353 -1.980
C -1.467 -0.871 -2.126
C -0.803 -2.031 -1.756
Cl -1.601 -3.557 -1.921
C 0.492 -1.989 -1.250
C 1.122 -0.761 -1.112
H 1.199 0.282 4.220
H 0.243 1.575 3.593
H -1.892 0.339 2.096
H -0.928 -0.261 0.734
H 0.586 2.547 -1.747
H 2.161 1.757 -1.578
H -1.337 1.264 -2.254
H -2.472 -0.926 -2.515
H 0.985 -2.902 -0.954
H 2.115 -0.721 -0.686

Rotational constants (GHz): 0.748, 0.324, 0.269